# Computed reaction energies (gas phase, 298.15 K, machine-learned potential, ±0.03 eV)

{"reaction": "C=CCOC(=O)COS(C)(=O)=O + water (O) = CC(O)COC(=O)COS(C)(=O)=O", "reaction_enthalpy_ev": -0.567, "delta_g_ev": -0.067, "log10_k": 1.1}
{"reaction": "C=CCOC(=O)COS(C)(=O)=O + water (O) = CS(=O)(=O)OCC(=O)OCCCO", "reaction_enthalpy_ev": -0.544, "delta_g_ev": -0.017, "log10_k": 0.3}
{"reaction": "C=CCOC(=O)COS(C)(=O)=O + methane (C) = ethylene (C=C) + CCOC(=O)COS(C)(=O)=O", "reaction_enthalpy_ev": 0.154, "delta_g_ev": 0.089, "log10_k": -1.5}
{"reaction": "C=CCOC(=O)COS(C)(=O)=O + hydrogen ([H][H]) = CCCOC(=O)COS(C)(=O)=O", "reaction_enthalpy_ev": -1.368, "delta_g_ev": -1.010, "log10_k": 17.1}
{"reaction": "C=CCOC(=O)COS(C)(=O)=O + water (O) = C=CCOC(=O)CO + CS(=O)(=O)O", "reaction_enthalpy_ev": 0.087, "delta_g_ev": -0.036, "log10_k": 0.6}
{"reaction": "C=CCOC(=O)COS(C)(=O)=O + water (O) = allyl alcohol (C=CCO) + CS(=O)(=O)OCC(=O)O", "reaction_enthalpy_ev": 0.206, "delta_g_ev": 0.113, "log10_k": -1.9}
{"reaction": "C=CCOC(=O)COS(C)(=O)=O + hydrogen chloride (Cl) = CS(=O)(=O)OCC(=O)OCCCCl", "reaction_enthalpy_ev": -0.688, "delta_g_ev": -0.221, "log10_k": 3.7}
{"reaction": "C=CCOC(=O)COS(C)(=O)=O + hydrogen bromide (Br) = CS(=O)(=O)OCC(=O)OCCCBr", "reaction_enthalpy_ev": -0.801, "delta_g_ev": -0.303, "log10_k": 5.1}
{"reaction": "C=CCOC(=O)CP(C)C + chlorine (ClCl) = C=CC(Cl)OC(=O)CP(C)C + hydrogen chloride (Cl)", "reaction_enthalpy_ev": -1.297, "delta_g_ev": -1.269, "log10_k": 21.4}
{"reaction": "C=CCOC(=O)CP(C)C + hydrogen ([H][H]) = CCCOC(=O)CP(C)C", "reaction_enthalpy_ev": -1.385, "delta_g_ev": -1.013, "log10_k": 17.1}
{"reaction": "C=CCOC(=O)CP(C)C + water (O) = CC(O)COC(=O)CP(C)C", "reaction_enthalpy_ev": -0.581, "delta_g_ev": -0.109, "log10_k": 1.8}
{"reaction": "C=CCOC(=O)CP(C)C + hydrogen bromide (Br) = CC(Br)COC(=O)CP(C)C", "reaction_enthalpy_ev": -0.869, "delta_g_ev": -0.384, "log10_k": 6.5}
{"reaction": "C=CCOC(=O)CP(C)C + methane (C) = C=CCOC(C)=O + CP(C)C", "reaction_enthalpy_ev": 0.125, "delta_g_ev": 0.005, "log10_k": -0.1}
{"reaction": "C=CCOC(=O)CP(C)C + hydrogen chloride (Cl) = CP(C)CC(=O)OCCCCl", "reaction_enthalpy_ev": -0.707, "delta_g_ev": -0.227, "log10_k": 3.8}
{"reaction": "C=CCOC(=O)CP(C)C + water (O) = CP(C)CC(=O)OCCCO", "reaction_enthalpy_ev": -0.403, "delta_g_ev": 0.080, "log10_k": -1.3}
{"reaction": "C=CCOC(=O)CP(C)C + hydrogen chloride (Cl) = CC(Cl)COC(=O)CP(C)C", "reaction_enthalpy_ev": -0.794, "delta_g_ev": -0.316, "log10_k": 5.3}
{"reaction": "C=CCOC(=O)CS + water (O) = allyl alcohol (C=CCO) + O=C(O)CS", "reaction_enthalpy_ev": 0.182, "delta_g_ev": 0.115, "log10_k": -1.9}
{"reaction": "C=CCOC(=O)CS + hydrogen chloride (Cl) = CC(Cl)COC(=O)CS", "reaction_enthalpy_ev": -0.804, "delta_g_ev": -0.318, "log10_k": 5.4}
{"reaction": "C=CCOC(=O)CS + bromine (BrBr) = O=C(CS)OCC(Br)CBr", "reaction_enthalpy_ev": -1.264, "delta_g_ev": -0.752, "log10_k": 12.7}
{"reaction": "C=CCOC(=O)CS + methane (C) = ethylene (C=C) + CCOC(=O)CS", "reaction_enthalpy_ev": 0.142, "delta_g_ev": 0.107, "log10_k": -1.8}
{"reaction": "C=CCOC(=O)CS + chlorine (ClCl) = C=CCOC(=O)C(S)Cl + hydrogen chloride (Cl)", "reaction_enthalpy_ev": -1.095, "delta_g_ev": -1.050, "log10_k": 17.8}
{"reaction": "C=CCOC(=O)CS + 1,3-butadiene (C=CC=C) = O=C(CS)OCC1CC=CCC1", "reaction_enthalpy_ev": -1.793, "delta_g_ev": -1.132, "log10_k": 19.1}
{"reaction": "C=CCOC(=O)CS + hydrogen bromide (Br) = O=C(CS)OCCCBr", "reaction_enthalpy_ev": -0.797, "delta_g_ev": -0.310, "log10_k": 5.2}
{"reaction": "C=CCOC(=O)CS + methane (C) = propene (C=CC) + COC(=O)CS", "reaction_enthalpy_ev": 0.158, "delta_g_ev": 0.074, "log10_k": -1.2}